Reaction enthalpies from bond strengths (calculated, gas phase, 298.15 K, bond dissociation enthalpies in kcal/mol, from a machine-learned potential, ±0.4 kcal/mol):

C=CCPC + BrBr → C=CCBr + CPBr; broken C-P in C=CCPC 58.4, Br-Br in BrBr 46.0; formed C-Br in C=CCBr 56.1, P-Br in CPBr 68.4; ΔH 104.4 - 124.5 = -20.1 kcal/mol